Electron affinities of radicals, calculated (isolated molecules, 298.15 K, ±0.5 kcal/mol)

radical: anion; electron affinity (kcal/mol)
CC(C)C[N]C(=O)NCCl: CC(C)C[N-]C(=O)NCCl; 68.2